# Computed tautomers (isolated molecules, 298.15 K, ±0.02 eV)

tautomer A	tautomer B	ΔH (A to B) (eV)	ΔG (A to B) (eV)	B at equilibrium (%)
C=C(O)NC1CCCCC1CN	CC(=O)NC1CCCCC1CN	-1.169	-1.168	>99
CC(O)=NC1CCCCC1CN	CC(=O)NC1CCCCC1CN	-0.681	-0.687	>99
CC(O)=NC1CCCCC1CO	CC(=O)NC1CCCCC1CO	-0.658	-0.691	>99
C=C(O)NC1CCCCC1CO	CC(=O)NC1CCCCC1CO	-1.244	-1.247	>99
C=C(O)NC1CCCCC1Cc1ccccc1	CC(=O)NC1CCCCC1Cc1ccccc1	-1.095	-1.140	>99
CC(O)=NC1CCCCC1Cc1ccccc1	CC(=O)NC1CCCCC1Cc1ccccc1	-0.506	-0.557	>99
CC(O)=NC1CCCCC1N	CC(=O)NC1CCCCC1N	-0.540	-0.547	>99
C=C(O)NC1CCCCC1N	CC(=O)NC1CCCCC1N	-1.060	-1.128	>99